**Computed geometry (isolated molecules, Å, at the energy minimum)**

26
C7H12N2O5
H -0.978 -1.408 2.320
C 0.354 -0.115 -2.126
H 1.706 2.330 -1.481
C -0.779 -1.296 -0.450
H -0.660 0.023 3.314
O -0.137 0.252 1.387
O 2.866 0.770 -0.756
O -2.534 0.285 -0.283
H 0.016 0.462 -2.983
H -2.746 -1.612 -0.618
H -0.405 1.361 -0.784
N -2.135 -1.100 0.014
C 0.462 0.705 -0.855
O 1.397 -1.184 0.384
C -0.270 -0.604 2.518
N -3.358 1.398 1.744
H 3.626 1.322 -0.564
H 1.297 -0.608 -2.364
H 0.693 -1.021 2.802
O -0.649 -1.101 -1.842
H -0.574 -2.340 -0.201
C 1.686 1.577 -0.691
H 2.183 -0.646 0.215
C 0.269 -0.373 0.213
C -2.953 0.839 0.812
H 1.624 2.083 0.274
SMILES: CO[C@]1(O)[C@@H](CO)CO[C@@H]1NOC#N

51
C13H27FNO7PS
H 4.034 0.339 1.955
H -2.573 -1.555 2.008
H -0.519 -1.248 -2.339
H 0.166 0.681 3.039
H 3.147 3.396 -1.798
H -0.551 1.754 0.655
H 0.149 -2.332 0.994
O -1.010 -3.370 -1.241
H 0.644 -1.416 -1.047
C -0.490 0.665 0.595
H -0.603 3.192 -3.219
S 2.156 -0.491 3.123
H 4.123 -1.401 2.338
H 2.948 1.787 -2.534
H -2.436 0.290 0.812
C -1.288 -2.159 -0.591
C -0.384 -1.135 -1.264
H 3.083 -0.845 0.991
C -1.545 -1.257 1.812
H 0.878 2.454 -3.878
H -2.866 1.468 -2.882
H 2.532 2.131 1.720
O 1.482 -1.757 3.133
C 1.045 0.720 2.387
C -0.934 -2.302 0.891
H 1.914 2.422 3.359
H -1.162 -4.082 -0.612
H 0.896 4.123 -3.262
H -1.294 0.793 -3.349
C -0.517 0.343 -0.912
O 0.593 0.927 -1.582
C 1.646 2.108 2.353
N -1.598 0.128 1.353
C 0.478 3.125 -3.117
C -3.618 -2.736 -0.535
H -1.005 -1.317 2.756
O 0.743 0.212 1.104
F -1.396 -3.555 1.336
C -2.128 0.706 -2.651
C 3.488 -0.599 1.969
H -3.621 -3.049 0.509
O -1.708 0.959 -1.317
O 2.643 0.074 4.348
H 0.923 2.810 1.941
C 2.716 2.403 -1.665
P 0.913 2.553 -1.436
H -2.582 -0.280 -2.730
H -3.480 -3.608 -1.172
O -2.624 -1.754 -0.795
H 3.158 1.950 -0.778
H -4.568 -2.266 -0.773
SMILES: CO[C@]1(OP(C)C)C[C@](O)(OC)[C@H](F)CN[C@H]1O[C@H](C)S(C)(=O)=O

34
C9H15ClN4O3S2
H -4.350 -4.060 -0.627
H -1.144 0.337 2.738
N -2.212 -1.672 -1.074
H 0.570 1.821 1.430
H -1.523 -1.381 2.901
C 0.603 0.803 1.054
S -1.912 1.760 0.099
C 1.208 -0.326 -0.973
H -2.787 -0.215 2.439
H 4.792 -0.383 0.832
H 4.409 0.947 -0.278
H 0.742 0.113 1.882
H -0.775 -0.545 -1.566
H 3.948 -0.727 -0.691
C 1.784 0.633 0.110
S -3.219 -2.655 1.065
O 1.894 -0.172 -2.167
C -3.645 -3.256 -0.496
H -0.597 2.620 -1.709
H -1.655 3.837 -0.956
C -2.168 -1.541 0.230
H -0.129 3.375 -0.170
C -0.964 3.018 -0.767
C -1.732 -0.476 2.329
Cl 1.401 -2.072 -0.440
H 2.310 1.675 -1.425
O 2.855 0.153 0.847
N -1.376 -0.677 0.929
C 4.066 -0.008 0.119
H 1.400 -0.605 -2.870
N -3.060 -2.663 -1.484
N -0.144 0.063 -1.047
O 2.072 1.855 -0.510
C -0.660 0.424 0.246
SMILES: CO[C@]1(O)C[C@](SC)(N(C)c2nncs2)N[C@]1(O)Cl

33
C10H19NO3
N -2.075 -1.263 0.417
H -0.589 1.303 -2.281
H 1.864 -1.964 0.185
H 2.022 0.683 3.586
O 1.863 -0.061 1.719
C -0.695 -1.712 0.319
O 3.522 0.457 0.187
H -0.525 0.779 0.714
H -0.267 -1.675 1.322
C 2.156 0.177 0.355
O -2.508 -0.434 -1.751
H -2.751 -2.345 -1.286
H -1.019 2.478 -1.048
C 1.321 1.295 -0.247
C 2.012 1.064 2.569
C -2.869 -1.382 -0.775
C -1.002 1.407 -1.273
H -2.879 0.994 -0.296
C 0.143 -0.809 -0.585
H 1.175 1.757 2.461
H 2.174 -1.116 -1.338
H 1.392 2.232 0.301
H 4.010 -0.299 0.526
H -3.918 -1.259 -0.483
H 2.946 1.589 2.369
H -2.549 -1.683 1.202
C 1.652 -1.057 -0.384
H -0.619 -2.748 -0.043
C -0.086 0.699 -0.284
H 1.692 1.472 -1.259
H -3.027 1.515 -1.985
C -2.439 0.912 -1.291
H -0.127 -1.005 -1.622
SMILES: CO[C@]1(O)C[C@H]2CCOCNC[C@@H]2C1

33
C10H19NO3
H -1.651 1.785 -0.381
H 1.963 -2.795 -0.635
H -0.073 -3.791 0.598
C 0.136 0.804 1.430
O -1.244 -2.826 -0.677
H 0.282 -4.153 -1.114
H -2.449 -0.494 -0.979
H 2.005 -0.779 0.438
O 1.657 1.949 0.043
H 0.345 2.996 2.960
C -0.100 -0.438 0.544
N 1.064 -2.361 -0.495
C 0.300 1.962 0.450
C -1.547 -0.599 -1.590
H -0.733 1.009 2.055
H -1.749 -0.094 -2.540
H 1.739 2.572 -0.685
C 1.104 -1.378 0.578
C 0.032 -3.357 -0.403
H -0.441 -2.218 -2.488
H 0.342 4.645 2.308
C -0.386 0.093 -0.887
H 1.162 -1.848 1.571
O -0.061 3.227 0.935
H 1.008 0.701 2.076
H 1.709 3.561 1.969
C -1.338 -2.076 -1.884
H -0.427 2.184 -1.591
C -0.624 1.591 -0.696
H 0.517 -0.046 -1.484
C 0.630 3.618 2.109
H -2.196 -2.466 -2.434
H -0.975 -0.978 0.901
SMILES: CO[C@]1(O)C[C@@H]2CCOCNC[C@H]2C1

33
C10H19NO3
H -0.251 2.514 4.469
H -2.320 -1.545 -0.093
C 0.423 1.063 1.617
H -1.034 1.046 3.856
C 0.368 0.653 -0.768
O 1.469 0.205 2.037
H 1.367 -1.236 -0.290
C 0.738 1.710 0.275
H -2.590 -0.742 -2.367
N 1.612 -0.930 -2.331
H 0.361 -2.566 -2.230
C -0.110 1.628 3.858
C -0.964 0.110 -0.191
H -1.740 0.827 -0.474
H 2.438 0.058 -0.734
C -1.416 -1.270 -0.646
O -0.700 -0.956 -2.984
H 2.265 0.742 2.100
O 0.215 2.086 2.557
H -2.026 -2.414 -2.361
H 0.796 -2.014 -3.858
H -1.683 0.576 1.820
C 0.522 -1.686 -2.857
H 1.845 -0.184 -2.973
H -0.663 -2.010 -0.364
C 1.478 -0.398 -0.979
H -0.613 -0.824 1.761
C -0.793 0.167 1.344
H 0.094 2.583 0.166
H 0.689 1.017 4.276
H 1.775 2.045 0.221
H 0.189 1.125 -1.734
C -1.742 -1.382 -2.125
SMILES: CO[C@@]1(O)C[C@@H]2CCOCNC[C@@H]2C1